Conformers of C=Cc1cccc([C@@](C)(C=C)n2ncc(NO)n2)c1, computed (isolated molecules, atoms numbered as in the SMILES, hydrogens last, ±0.1 kcal/mol)

| conformer | shape | relative energy (kcal/mol) |
| --- | --- | --- |
| 1 | C1-C2-C3-C4 173°; C6-C7-C8-C9 -74°; C7-C8-C10-C11 -117°; C7-C8-N12-N13 -78°; C14-C15-N16-O17 -44° | 0.00 |
| 2 | C1-C2-C3-C4 -179°; C6-C7-C8-C9 88°; C7-C8-C10-C11 -118°; C7-C8-N12-N13 107°; C14-C15-N16-O17 46° | 0.03 |
| 3 | C1-C2-C3-C4 -2°; C6-C7-C8-C9 86°; C7-C8-C10-C11 -118°; C7-C8-N12-N13 106°; C14-C15-N16-O17 -41° | 0.04 |
| 4 | C1-C2-C3-C4 169°; C6-C7-C8-C9 -17°; C7-C8-C10-C11 -15°; C7-C8-N12-N13 -97°; C14-C15-N16-O17 -47° | 0.21 |
| 5 | C1-C2-C3-C4 -7°; C6-C7-C8-C9 164°; C7-C8-C10-C11 -15°; C7-C8-N12-N13 74°; C14-C15-N16-O17 -50° | 0.73 |